## Electron affinities of radicals (calculated, gas phase, 298.15 K, machine-learned potential, ±0.02 eV)

radical: anion; electron affinity (eV)
[C]#CCN=CCC=O: [C-]#CCN=CCC=O; 3.356
C#CCN=C[CH]C=O: C#CCN=C[CH-]C=O; 2.618
[C]#CCN=CCCN: [C-]#CCN=CCCN; 3.190
C#CCN=CCC[NH]: C#CCN=CCC[NH-]; 1.090
[C]#CCN=CCNC(C)=O: [C-]#CCN=CCNC(C)=O; 3.588
C#CCN=CC[N]C(C)=O: C#CCN=CC[N-]C(C)=O; 3.045
C#CCN=CCNC([CH2])=O: C#CCN=CCNC([CH2-])=O; 1.717